# Reaction enthalpies from bond strengths, calculated (gas phase, 298.15 K, bond dissociation enthalpies in kcal/mol, from a machine-learned potential, ±0.5 kcal/mol)

OC(CF)Cc1ccccc1 + S -> SCc1ccccc1 + OCCF: ΔH 8.4 kcal/mol
  broken: C-C in OC(CF)Cc1ccccc1 75.2, S-H in S 90.9
  formed: C-S in SCc1ccccc1 62.3, C-H in OCCF 95.4

CC(=O)OCC(C)(C)N + [H][H] -> CC(=O)O + CC(C)(C)N: ΔH -17.1 kcal/mol
  broken: O-C in CC(=O)OCC(C)(C)N 89.8, H-H in [H][H] 104.1
  formed: O-H in CC(=O)O 109.3, C-H in CC(C)(C)N 101.7